Conformers (computed, isolated molecules, atoms numbered as in the SMILES, hydrogens last, ±0.004 eV)

C=CC(=O)CCC(=O)[Si](C)(C)C

{"conformer": "1", "shape": "C1-C2-C3-O4 -177°; C2-C3-C5-C6 176°; C3-C5-C6-C7 64°; C5-C6-C7-O8 51°; C6-C7-Si9-C10 127°", "relative_energy_ev": 0.000}
{"conformer": "2", "shape": "C1-C2-C3-O4 0°; C2-C3-C5-C6 176°; C3-C5-C6-C7 63°; C5-C6-C7-O8 52°; C6-C7-Si9-C10 128°", "relative_energy_ev": 0.013}
{"conformer": "3", "shape": "C1-C2-C3-O4 -179°; C2-C3-C5-C6 -178°; C3-C5-C6-C7 67°; C5-C6-C7-O8 28°; C6-C7-Si9-C10 -45°", "relative_energy_ev": 0.019}
{"conformer": "4", "shape": "C1-C2-C3-O4 0°; C2-C3-C5-C6 -176°; C3-C5-C6-C7 68°; C5-C6-C7-O8 23°; C6-C7-Si9-C10 -163°", "relative_energy_ev": 0.033}
{"conformer": "5", "shape": "C1-C2-C3-O4 -180°; C2-C3-C5-C6 -180°; C3-C5-C6-C7 -180°; C5-C6-C7-O8 1°; C6-C7-Si9-C10 64°", "relative_energy_ev": 0.066}

C=CC(=O)CCC(N)=O

{"conformer": "1", "shape": "C1-C2-C3-O4 -177°; C2-C3-C5-C6 -178°; C3-C5-C6-C7 78°; C5-C6-C7-N8 -95°; C6-C7-N8-H17 171°; hydrogen bond N8-H···O4 2.19 Å", "relative_energy_ev": 0.000}
{"conformer": "2", "shape": "C1-C2-C3-O4 -179°; C2-C3-C5-C6 -178°; C3-C5-C6-C7 69°; C5-C6-C7-N8 -142°; C6-C7-N8-H17 25°", "relative_energy_ev": 0.010}
{"conformer": "3", "shape": "C1-C2-C3-O4 180°; C2-C3-C5-C6 180°; C3-C5-C6-C7 180°; C5-C6-C7-N8 180°; C6-C7-N8-H17 -179°", "relative_energy_ev": 0.053}

C=CCC(=O)CCC(=O)C#CC

{"conformer": "1", "shape": "C1-C2-C3-C4 127°; C2-C3-C4-O5 10°; C3-C4-C6-C7 -148°; C4-C6-C7-C8 66°; C6-C7-C8-O9 0°", "relative_energy_ev": 0.000}
{"conformer": "2", "shape": "C1-C2-C3-C4 115°; C2-C3-C4-O5 122°; C3-C4-C6-C7 -149°; C4-C6-C7-C8 66°; C6-C7-C8-O9 0°", "relative_energy_ev": 0.011}
{"conformer": "3", "shape": "C1-C2-C3-C4 125°; C2-C3-C4-O5 -3°; C3-C4-C6-C7 146°; C4-C6-C7-C8 -67°; C6-C7-C8-O9 0°", "relative_energy_ev": 0.014}
{"conformer": "4", "shape": "C1-C2-C3-C4 114°; C2-C3-C4-O5 89°; C3-C4-C6-C7 173°; C4-C6-C7-C8 178°; C6-C7-C8-O9 1°", "relative_energy_ev": 0.047}